Reaction energies, computed (isolated molecules, 298.15 K, machine-learned potential, ±3 kJ/mol)

reaction	reaction enthalpy (kJ/mol)	ΔG (kJ/mol)
CNCOC + chlorine, ClCl ⇌ COCNCCl + hydrogen chloride, Cl	-138.1	-136.6
CNCOC + chlorine, ClCl ⇌ CNC(Cl)OC + hydrogen chloride, Cl	-152.5	-150.7
CNCOC(C)=O + water, O ⇌ acetic acid, CC(=O)O + CNCO	21.7	16.1
CNCOC(C)=O + chlorine, ClCl ⇌ CNCOC(=O)CCl + hydrogen chloride, Cl	-95.0	-91.3
CNCc1ccccc1 + chlorine, ClCl ⇌ CNC(Cl)c1ccccc1 + hydrogen chloride, Cl	-144.8	-141.6
CNCc1ccccc1 + nitric acid, O[N+](=O)[O-] ⇌ CNCc1ccc([N+](=O)[O-])cc1 + water, O	-131.0	-125.4
COC(=O)CNCC(=O)OC + chlorine, ClCl ⇌ COC(=O)CNCC(=O)OCCl + hydrogen chloride, Cl	-117.7	-112.5
COC(=O)CNCC(=O)OC + chlorine, ClCl ⇌ COC(=O)CNC(Cl)C(=O)OC + hydrogen chloride, Cl	-131.0	-129.5